A distorted molecule: calculated positions (Å) and forces (meV/Å, ±9); atoms in the order of the SMILES, hydrogens last

COc1ccc(C[C@](O)(S)OC)cc1:

Energy above the relaxed shape: 417 meV

28
positions, forces
C 0.326 0.682 4.865 -894 1953 -430
O -0.737 0.345 3.981 256 -230 -428
C -0.500 0.464 2.628 1754 814 1531
C 0.700 0.969 2.108 -1035 -659 -411
C 0.815 1.061 0.726 -1785 -570 -108
C -0.238 0.708 -0.145 -177 -323 2092
C -0.048 0.788 -1.603 -2167 245 -2
C 0.125 -0.510 -2.303 795 -1305 -1068
O -1.017 -1.279 -2.179 -1003 1130 256
S 1.559 -1.495 -1.655 33 84 285
O 0.405 -0.202 -3.647 180 344 276
C 0.384 -1.268 -4.590 1195 195 1055
C -1.458 0.241 0.458 1653 599 -2596
C -1.526 0.118 1.798 -2498 -734 1424
H 1.209 0.113 4.722 720 -719 -249
H 0.575 1.772 4.775 -89 -824 -81
H -0.075 0.552 5.849 -120 -308 499
H 1.543 1.226 2.700 347 200 549
H 1.720 1.421 0.345 1173 427 -734
H 0.731 1.442 -1.838 1350 802 -470
H -0.966 1.223 -2.029 209 -80 -125
H -0.821 -2.194 -2.276 440 -931 -89
H 1.072 -1.553 -0.396 123 -17 -295
H 0.671 -0.819 -5.525 303 -51 -251
H 1.059 -2.087 -4.272 -174 434 -393
H -0.592 -1.637 -4.671 -1475 -672 -199
H -2.278 -0.020 -0.208 94 2 327
H -2.471 -0.217 2.277 793 193 -364